Heats of reaction, calculated (gas phase, 298.15 K, ±0.6 to 1.2 kcal/mol)

reaction: type; reaction enthalpy (kcal/mol); Gibbs energy of reaction (kcal/mol)
- COC(=O)c1cn[nH]c1 + ClCl = COC(=O)c1cn[nH]c1Cl + Cl: chlorination of the aromatic ring; -24.6; -24.1
- COC(=O)c1cn[nH]c1 + ClCl = COC(=O)c1c[nH]nc1Cl + Cl: chlorination of the aromatic ring; -25.4; -24.8
- COC(=O)c1cn[nH]c1 + O[N+](=O)[O-] = COC(=O)c1c[nH]nc1[N+](=O)[O-] + O: nitration of the aromatic ring with nitric acid; -20.6; -19.4
- COC(=O)c1cn[nH]c1 + C = COC=O + Cc1cn[nH]c1: exchange of groups with methane; 11.1; 8.5
- COC(=O)c1cnc(S(=O)(=O)Nc2nnc(CO)o2)cc1C(=O)O + ClCl = COC(=O)c1cnc(S(=O)(=O)Nc2nnc(CO)o2)c(Cl)c1C(=O)O + Cl: chlorination of the aromatic ring; -17.7; -18.6
- COC(=O)c1cnc(S(=O)(=O)Nc2nnc(CO)o2)cc1C(=O)O + ClCl = COC(=O)c1c(C(=O)O)cc(S(=O)(=O)Nc2nnc(CO)o2)nc1Cl + Cl: chlorination of the aromatic ring; -26.6; -25.6
- COC(=O)c1cnc(S(=O)(=O)Nc2nnc(CO)o2)cc1C(=O)O + ClCl = O=C(O)c1cc(S(=O)(=O)Nc2nnc(CO)o2)ncc1C(=O)OCCl + Cl: chlorination of a saturated carbon; -26.4; -25.8
- COC(=O)c1cnc(S(=O)(=O)Nc2nnc(CO)o2)cc1C(=O)O + CN = CNC(=O)c1cc(S(=O)(=O)Nc2nnc(CO)o2)ncc1C(=O)OC + O: condensation of the acid with methylamine; -10.1; -10.3